Geometry and vibrations (calculated, gas phase, Å, at the energy minimum):

C#CC/C=N/C(=O)CC(=O)O, C7H7NO3:

Vibrational wavenumbers, cm⁻¹: 27, 34, 58, 80, 94, 134, 208, 241, 316, 335, 388, 442, 501, 533, 589, 652, 659, 666, 670, 716, 844, 894, 919, 970, 986, 1019, 1103, 1165, 1178, 1235, 1266, 1310, 1315, 1406, 1408, 1450, 1465, 1723, 1780, 1815, 2183, 3040, 3082, 3093, 3115, 3140, 3464, 3768
Zero-point energy: 343.8 kJ/mol
Entropy at 298.15 K (vibrations below 60 cm^-1 counted as 60): 452.9 J/(mol K)
Rotational constants (GHz): 2.240, 0.521, 0.460

18
C7H7NO3
C -2.7169 -1.1091 -3.3433
C -1.6489 -0.9077 -2.8251
C -0.3721 -0.6557 -2.1602
C -0.5619 -0.3683 -0.6998
N 0.1615 -0.9374 0.1734
C -0.0794 -0.6263 1.5240
O -1.0990 -0.9115 2.0997
C 1.1039 0.0137 2.2132
C 1.3222 1.4186 1.7183
O 0.5969 2.0154 0.9672
O 2.4402 1.9519 2.2394
H -3.6542 -1.2926 -3.8067
H 0.1038 0.2146 -2.6195
H 0.3017 -1.5032 -2.2704
H -1.3258 0.3610 -0.4292
H 2.0091 -0.5647 2.0338
H 0.9202 0.0470 3.2853
H 2.4989 2.8541 1.8997

C#CC/C=N\C(=O)CC(=O)O, C7H7NO3:

Vibrational wavenumbers, cm⁻¹: 41, 64, 66, 120, 139, 175, 216, 304, 309, 396, 401, 440, 527, 614, 653, 679, 693, 702, 723, 819, 844, 874, 909, 922, 974, 1002, 1041, 1150, 1209, 1236, 1279, 1346, 1355, 1426, 1443, 1461, 1462, 1724, 1745, 1835, 2183, 3042, 3052, 3095, 3133, 3153, 3442, 3489
Zero-point energy: 346.4 kJ/mol
Entropy at 298.15 K (vibrations below 60 cm^-1 counted as 60): 434.4 J/(mol K)
Rotational constants (GHz): 1.827, 0.878, 0.738

18
C7H7NO3
C 0.5210 1.1718 1.6725
C -0.5896 0.7345 1.5105
C -1.9205 0.1710 1.3157
C -1.9366 -1.0660 0.4439
N -1.1962 -1.3021 -0.5549
C -0.2687 -0.4079 -1.0707
O -0.6134 0.5450 -1.7465
C 1.1712 -0.8212 -0.8981
C 2.1766 0.3206 -0.8511
O 3.1986 0.2232 -0.2286
O 1.8812 1.4081 -1.5611
H 1.5066 1.5527 1.7970
H -2.5760 0.9122 0.8506
H -2.3622 -0.0781 2.2800
H -2.6780 -1.8196 0.6940
H 1.4255 -1.4432 -1.7610
H 1.2993 -1.4287 -0.0079
H 0.9612 1.3276 -1.8845

COC(=O)BCc1ccc(N)cc1, C9H12BNO2:

Vibrational wavenumbers, cm⁻¹: 16, 50, 85, 112, 148, 158, 169, 245, 286, 323, 329, 341, 402, 417, 421, 475, 513, 573, 607, 626, 649, 722, 738, 809, 828, 836, 849, 853, 917, 962, 984, 1000, 1015, 1032, 1067, 1104, 1120, 1141, 1151, 1180, 1198, 1210, 1222, 1303, 1320, 1351, 1362, 1469, 1473, 1477, 1494, 1506, 1546, 1622, 1650, 1671, 1730, 2659, 3059, 3107, 3138, 3173, 3174, 3176, 3181, 3189, 3201, 3578, 3685
Zero-point energy: 527.4 kJ/mol
Entropy at 298.15 K (vibrations below 60 cm^-1 counted as 60): 469.1 J/(mol K)
Rotational constants (GHz): 1.400, 0.460, 0.409

25
C9H12BNO2
C -0.8987 3.9381 0.2857
O -0.0327 2.9135 0.7812
C -0.6641 1.7946 1.1996
O -1.8723 1.6909 1.1512
B 0.3480 0.6956 1.7857
C -0.2319 -0.6511 2.2592
C 0.0458 -1.1128 0.8338
C -0.9273 -1.0108 -0.1706
C -0.6672 -1.4275 -1.4637
C 0.5885 -1.9396 -1.8070
N 0.8331 -2.4057 -3.0904
C 1.5761 -2.0215 -0.8202
C 1.3083 -1.6038 0.4712
H -1.6061 4.2425 1.0534
H -1.4535 3.5796 -0.5782
H -0.2513 4.7628 0.0107
H 1.5118 0.9289 1.8102
H -1.2945 -0.6694 2.4750
H 0.3450 -1.2259 2.9749
H -1.8935 -0.5932 0.0770
H -1.4382 -1.3542 -2.2197
H 1.8001 -2.4246 -3.3648
H 0.2382 -2.0257 -3.8061
H 2.5531 -2.4126 -1.0721
H 2.0833 -1.6682 1.2238

OC[C@H]1C[C@H]1NC[C@H]1COCC[C@H]2CCS[C@@H]21, C13H23NO2S:

Vibrational wavenumbers, cm⁻¹: 34, 64, 67, 78, 100, 130, 139, 157, 204, 220, 244, 268, 283, 287, 322, 352, 363, 413, 439, 450, 456, 483, 515, 588, 631, 650, 706, 738, 759, 770, 787, 834, 844, 855, 869, 891, 912, 930, 945, 964, 980, 991, 1004, 1012, 1034, 1057, 1067, 1070, 1081, 1107, 1117, 1127, 1136, 1138, 1144, 1160, 1169, 1187, 1193, 1210, 1233, 1242, 1258, 1265, 1273, 1283, 1295, 1304, 1312, 1330, 1346, 1365, 1370, 1377, 1385, 1394, 1402, 1405, 1412, 1424, 1429, 1482, 1486, 1492, 1495, 1498, 1503, 1505, 1511, 1516, 1526, 2977, 2987, 3003, 3022, 3024, 3029, 3031, 3036, 3064, 3065, 3069, 3070, 3071, 3079, 3088, 3099, 3108, 3126, 3142, 3149, 3238, 3512, 3599
Zero-point energy: 935.7 kJ/mol
Entropy at 298.15 K (vibrations below 60 cm^-1 counted as 60): 538.7 J/(mol K)
Rotational constants (GHz): 0.540, 0.358, 0.291

40
C13H23NO2S
O 1.0806 -1.5853 2.7111
C -0.2853 -1.4046 2.4070
C -0.7783 0.0088 2.6225
C -0.1904 0.8354 3.7324
C 0.0783 1.2071 2.3047
N 1.4285 1.0351 1.7970
C 1.6530 1.6177 0.4669
C 1.2208 0.7512 -0.7137
C 1.9207 -0.6055 -0.6927
O 1.8981 -1.1951 -1.9811
C 0.9043 -2.1818 -2.1714
C -0.5223 -1.7166 -1.8637
C -0.7428 -0.2202 -2.0741
C -2.2122 0.1336 -2.2696
C -2.3012 1.6520 -2.2866
S -1.1146 2.2297 -1.0283
C -0.2891 0.6005 -0.8607
H 1.5386 -0.8316 2.3049
H -0.8450 -2.0825 3.0520
H -0.4927 -1.7031 1.3709
H -1.8367 0.1348 2.4280
H -0.8353 1.4758 4.3137
H 0.6257 0.3740 4.2707
H -0.4465 2.0789 1.9246
H 2.0560 1.5042 2.4377
H 2.7283 1.7797 0.3762
H 1.1711 2.5995 0.3812
H 1.5799 1.2669 -1.6101
H 2.9705 -0.4622 -0.4291
H 1.4865 -1.2791 0.0520
H 0.9870 -2.4487 -3.2237
H 1.1399 -3.0723 -1.5785
H -1.2010 -2.2834 -2.5054
H -0.7957 -1.9665 -0.8360
H -0.1804 0.1176 -2.9507
H -2.7922 -0.2640 -1.4324
H -2.6108 -0.2967 -3.1895
H -3.2923 2.0212 -2.0356
H -2.0118 2.0505 -3.2572
H -0.6912 0.1248 0.0362

C=C(C)[C@H]1NC(=O)[C@@H]1c1ccc(C(F)(F)F)cc1, C13H12F3NO:

Vibrational wavenumbers, cm⁻¹: 4, 24, 36, 46, 68, 89, 124, 153, 174, 176, 253, 267, 286, 335, 358, 404, 409, 414, 417, 486, 509, 529, 571, 584, 587, 613, 645, 710, 720, 750, 756, 788, 837, 854, 870, 913, 927, 946, 974, 978, 991, 1011, 1026, 1038, 1060, 1070, 1093, 1130, 1168, 1179, 1188, 1204, 1211, 1217, 1260, 1276, 1314, 1342, 1358, 1361, 1383, 1408, 1421, 1446, 1450, 1488, 1498, 1562, 1628, 1669, 1710, 1856, 3028, 3037, 3087, 3093, 3135, 3153, 3180, 3186, 3208, 3214, 3244, 3622
Zero-point energy: 596.9 kJ/mol
Entropy at 298.15 K (vibrations below 60 cm^-1 counted as 60): 547.9 J/(mol K)
Rotational constants (GHz): 0.907, 0.190, 0.170

30
C13H12F3NO
C -1.1204 -3.8969 -1.1590
C -0.7878 -2.9016 -0.3370
C -1.4006 -2.7122 1.0179
C 0.2220 -1.8622 -0.7070
N 0.8628 -1.9804 -2.0139
C 0.4882 -0.7472 -2.4682
O 0.7518 -0.1256 -3.4615
C -0.3459 -0.4806 -1.1963
C -0.0028 0.7321 -0.3929
C 1.2818 1.2753 -0.4285
C 1.6098 2.3679 0.3630
C 0.6497 2.9285 1.1970
C 0.9796 4.1382 2.0190
F 0.3424 4.1287 3.1960
F 2.2884 4.2299 2.2747
F 0.6236 5.2716 1.3971
C -0.6385 2.4069 1.2342
C -0.9583 1.3146 0.4399
H -1.8628 -4.6280 -0.8722
H -0.6650 -3.9974 -2.1337
H -2.1485 -3.4743 1.2222
H -1.8757 -1.7317 1.0941
H -0.6384 -2.7544 1.7977
H 0.9401 -1.7213 0.1053
H 1.5322 -2.6390 -2.3758
H -1.4153 -0.5408 -1.3952
H 2.0268 0.8548 -1.0907
H 2.6059 2.7839 0.3299
H -1.3834 2.8506 1.8789
H -1.9618 0.9106 0.4651